Bond lengths and angles of CC(=O)NC[P@H]CN (calculated, isolated molecules, atoms numbered as in the SMILES, hydrogens last)

bond	length (Å)
C1-C2	1.510
C2=O3	1.221
C2-N4	1.356
N4-C5	1.443
C5-P6	1.845
P6-C7	1.850
C7-N8	1.470

angle	value (degrees)
C1-C2-O3	121.8
C1-C2-N4	115.1
O3-C2-N4	123.0
C2-N4-C5	121.5
N4-C5-P6	116.1
C5-P6-C7	101.9
P6-C7-N8	115.2